Computed positions (Å), displacements from the relaxed shape (Å), forces (eV/Å, ±0.009) and work on the way back, half of force times distance (eV), a distorted molecule. Atoms in the order of the SMILES, hydrogens last

## CO[C@@](O)(Cc1ccc(F)cc1)C(=O)O

C1: at (-3.75, 0.25, 0.24); moved by (0.00, 0.00, 0.00); force (0.04, 0.16, 0.23); work (0.00)
O2: at (-2.53, 0.66, 0.85); moved by (0.00, 0.00, 0.00); force (0.14, 0.10, -1.30); work (0.00)
C3: at (-1.39, 0.43, -0.05); moved by (0.00, 0.07, -0.15); force (1.08, -4.23, 10.88); work (0.96)
O4: at (-1.43, 0.92, -1.17); moved by (0.00, 0.00, 0.00); force (-0.38, 2.51, -6.61); work (0.00)
C5: at (-0.22, 0.95, 0.89); moved by (0.00, 0.00, 0.00); force (-0.27, 0.31, -1.23); work (0.00)
C6: at (1.12, 0.55, 0.34); moved by (0.00, 0.00, 0.00); force (-0.01, 0.12, 0.10); work (0.00)
C7: at (1.63, 1.14, -0.82); moved by (0.00, 0.00, 0.00); force (0.03, -0.07, 0.02); work (0.00)
C8: at (2.86, 0.76, -1.34); moved by (0.00, 0.00, 0.00); force (0.02, -0.03, -0.02); work (0.00)
C9: at (3.58, -0.22, -0.69); moved by (0.00, 0.00, 0.00); force (-0.03, 0.02, -0.01); work (0.00)
F10: at (4.77, -0.60, -1.19); moved by (0.00, 0.00, 0.00); force (0.01, 0.01, -0.01); work (0.00)
C11: at (3.12, -0.83, 0.47); moved by (0.00, 0.00, 0.00); force (0.02, -0.02, 0.01); work (0.00)
C12: at (1.88, -0.43, 0.97); moved by (0.00, 0.00, 0.00); force (-0.01, 0.01, -0.01); work (0.00)
C13: at (-1.26, -1.16, -0.06); moved by (0.00, 0.00, 0.00); force (-0.15, 1.06, -0.76); work (0.00)
O14: at (-1.30, -1.71, -1.14); moved by (0.00, 0.00, 0.00); force (0.00, -0.35, -0.33); work (0.00)
O15: at (-1.14, -1.81, 1.10); moved by (0.00, 0.00, 0.00); force (-0.05, 0.53, -0.11); work (0.00)
H16: at (-4.54, 0.57, 0.90); moved by (0.00, 0.00, 0.00); force (-0.08, 0.00, -0.05); work (0.00)
H17: at (-3.88, 0.72, -0.74); moved by (0.00, 0.00, 0.00); force (-0.09, 0.01, -0.03); work (0.00)
H18: at (-3.80, -0.84, 0.13); moved by (0.00, 0.00, 0.00); force (-0.02, -0.06, -0.02); work (0.00)
H19: at (-1.48, 0.19, -1.80); moved by (0.00, 0.00, 0.00); force (-0.10, -0.07, -0.53); work (0.00)
H20: at (-0.36, 2.03, 0.86); moved by (0.00, 0.00, 0.00); force (0.17, 0.12, 0.12); work (0.00)
H21: at (-0.32, 0.62, 1.93); moved by (0.00, 0.00, 0.00); force (-0.34, -0.19, -0.25); work (0.00)
H22: at (1.05, 1.91, -1.32); moved by (0.00, 0.00, 0.00); force (0.01, 0.05, -0.01); work (0.00)
H23: at (3.26, 1.21, -2.24); moved by (0.00, 0.00, 0.00); force (0.00, 0.00, 0.00); work (0.00)
H24: at (3.71, -1.59, 0.95); moved by (0.00, 0.00, 0.00); force (-0.01, 0.01, -0.01); work (0.00)
H25: at (1.51, -0.90, 1.88); moved by (0.00, 0.00, 0.00); force (-0.01, 0.00, 0.00); work (0.00)
H26: at (-1.08, -2.75, 0.89); moved by (0.00, 0.00, 0.00); force (0.00, 0.00, -0.07); work (0.00)

Sum of the work: 0.96 eV. Energy above the relaxed shape: 0.87 eV